Relaxed molecules: computed positions (Å); atoms in the order of the SMILES, hydrogens last

**O/C(=C/C1CC1)CC1CCC1**

Bonds of each atom but hydrogen, with their lengths:
O1: C2 1.375, H12 0.960
C2: O1 1.375, C3 1.338, C7 1.493
C3: C2 1.338, C4 1.474, H13 1.088
C4: C3 1.474, C5 1.508, C6 1.509, H14 1.079
C5: C4 1.508, C6 1.501, H15 1.080, H16 1.079
C6: C4 1.509, C5 1.501, H17 1.081, H18 1.079
C7: C2 1.493, C8 1.519, H19 1.089, H20 1.093
C8: C7 1.519, C9 1.545, C11 1.547, H21 1.091
C9: C8 1.545, C10 1.544, H22 1.092, H23 1.088
C10: C9 1.544, C11 1.545, H24 1.089, H25 1.087
C11: C8 1.547, C10 1.545, H26 1.087, H27 1.091

Angles: O1–C2–C3 123°, O1–C2–C7 110°, C3–C2–C7 127°, C2–C3–C4 126°, C3–C4–C5 119°, C3–C4–C6 119°, C5–C4–C6 60°, C4–C5–C6 60°, C4–C6–C5 60°, C2–C7–C8 112°, C7–C8–C9 119°, C7–C8–C11 118°, C9–C8–C11 88°, C8–C9–C10 88°, C9–C10–C11 88°, C8–C11–C10 88°

atom x y z
O1 2.305 0.732 1.425
C2 1.026 0.832 0.929
C3 -0.054 0.821 1.718
C4 -1.459 0.897 1.278
C5 -2.470 1.574 2.169
C6 -2.499 0.082 2.006
C7 1.053 0.907 -0.562
C8 1.402 -0.431 -1.191
C9 1.279 -0.580 -2.724
C10 0.742 -2.009 -2.495
C11 0.395 -1.596 -1.047
H12 2.258 0.634 2.379
H13 0.101 0.740 2.792
H14 -1.621 1.012 0.217
H15 -2.109 1.971 3.106
H16 -3.250 2.153 1.700
H17 -2.156 -0.521 2.835
H18 -3.299 -0.353 1.427
H19 0.086 1.239 -0.936
H20 1.793 1.656 -0.856
H21 2.390 -0.752 -0.859
H22 0.496 0.076 -3.109
H23 2.177 -0.453 -3.325
H24 1.549 -2.740 -2.513
H25 -0.066 -2.357 -3.133
H26 0.557 -2.317 -0.250
H27 -0.625 -1.215 -0.978

**C#CC[C@@H]1C(=O)OC[C@H]1N(C)C**

Bonds of each atom but hydrogen, with their lengths:
C1: C2 1.205, H13 1.061
C2: C1 1.205, C3 1.461
C3: C2 1.461, C4 1.533, H14 1.090, H15 1.089
C4: C3 1.533, C5 1.521, C9 1.526, H16 1.094
C5: C4 1.521, O6 1.195, O7 1.350
O6: C5 1.195
O7: C5 1.350, C8 1.433
C8: O7 1.433, C9 1.532, H17 1.091, H18 1.085
C9: C4 1.526, C8 1.532, N10 1.455, H19 1.102
N10: C9 1.455, C11 1.457, C12 1.455
C11: N10 1.457, H20 1.088, H21 1.100, H22 1.089
C12: N10 1.455, H23 1.087, H24 1.101, H25 1.088

Angles: C1–C2–C3 179°, C2–C3–C4 113°, C3–C4–C5 110°, C3–C4–C9 119°, C5–C4–C9 104°, C4–C5–O6 127°, C4–C5–O7 110°, O6–C5–O7 123°, C5–O7–C8 110°, O7–C8–C9 107°, C4–C9–C8 102°, C4–C9–N10 115°, C8–C9–N10 111°, C9–N10–C11 110°, C9–N10–C12 112°, C11–N10–C12 109°

atom x y z
C1 2.923 1.779 0.161
C2 2.045 1.377 0.882
C3 0.970 0.869 1.731
C4 0.328 -0.408 1.178
C5 1.302 -1.569 1.306
O6 2.059 -1.779 2.207
O7 1.204 -2.378 0.230
C8 0.185 -1.907 -0.660
C9 -0.082 -0.444 -0.291
N10 -1.472 -0.095 -0.543
C11 -1.761 -0.217 -1.966
C12 -1.771 1.261 -0.108
H13 3.707 2.139 -0.457
H14 1.376 0.633 2.715
H15 0.221 1.648 1.862
H16 -0.541 -0.664 1.791
H17 -0.718 -2.501 -0.509
H18 0.555 -2.045 -1.671
H19 0.600 0.205 -0.864
H20 -1.607 -1.241 -2.299
H21 -1.131 0.447 -2.576
H22 -2.804 0.040 -2.143
H23 -1.705 1.335 0.974
H24 -1.095 2.005 -0.556
H25 -2.791 1.507 -0.396

**O=C(O)[C@@H](CCl)c1cccs1**

Bonds of each atom but hydrogen, with their lengths:
O1: C2 1.202
C2: O1 1.202, O3 1.342, C4 1.515
O3: C2 1.342, H12 0.966
C4: C2 1.515, C5 1.521, C7 1.503, H13 1.090
C5: C4 1.521, Cl6 1.783, H14 1.086, H15 1.086
Cl6: C5 1.783
C7: C4 1.503, C8 1.369, S11 1.723
C8: C7 1.369, C9 1.420, H16 1.079
C9: C8 1.420, C10 1.365, H17 1.079
C10: C9 1.365, S11 1.711, H18 1.077
S11: C7 1.723, C10 1.711

Angles: O1–C2–O3 124°, O1–C2–C4 124°, O3–C2–C4 112°, C2–C4–C5 110°, C2–C4–C7 110°, C5–C4–C7 111°, C4–C5–Cl6 110°, C4–C7–C8 127°, C4–C7–S11 122°, C8–C7–S11 111°, C7–C8–C9 113°, C8–C9–C10 112°, C9–C10–S11 112°, C7–S11–C10 92°

atom x y z
O1 -1.501 1.314 1.815
C2 -1.517 1.148 0.625
O3 -2.645 1.057 -0.097
C4 -0.278 0.973 -0.229
C5 0.797 1.952 0.217
Cl6 0.285 3.629 -0.107
C7 0.215 -0.443 -0.129
C8 0.389 -1.324 -1.162
C9 0.909 -2.576 -0.738
C10 1.122 -2.617 0.610
S11 0.686 -1.148 1.371
H12 -3.379 1.143 0.525
H13 -0.539 1.162 -1.270
H14 1.718 1.779 -0.331
H15 0.972 1.869 1.286
H16 0.149 -1.078 -2.185
H17 1.112 -3.404 -1.399
H18 1.502 -3.435 1.198

**c1csc(C[SiH2]C2CCC2)c1**

Bonds of each atom but hydrogen, with their lengths:
C1: C2 1.364, C11 1.423, H12 1.079
C2: C1 1.364, S3 1.714, H13 1.077
S3: C2 1.714, C4 1.720
C4: S3 1.720, C5 1.498, C11 1.369
C5: C4 1.498, Si6 1.885, H14 1.093, H15 1.092
Si6: C5 1.885, C7 1.861, H16 1.483, H17 1.481
C7: Si6 1.861, C8 1.557, C10 1.558, H18 1.094
C8: C7 1.557, C9 1.544, H19 1.091, H20 1.088
C9: C8 1.544, C10 1.542, H21 1.089, H22 1.088
C10: C7 1.558, C9 1.542, H23 1.087, H24 1.091
C11: C1 1.423, C4 1.369, H25 1.080

Angles: C2–C1–C11 113°, C1–C2–S3 111°, C2–S3–C4 93°, S3–C4–C5 121°, S3–C4–C11 110°, C5–C4–C11 129°, C4–C5–Si6 110°, C5–Si6–C7 111°, Si6–C7–C8 119°, Si6–C7–C10 120°, C8–C7–C10 87°, C7–C8–C9 88°, C8–C9–C10 88°, C7–C10–C9 88°, C1–C11–C4 113°

atom x y z
C1 2.208 -1.537 1.752
C2 2.179 -2.437 0.727
S3 2.062 -1.645 -0.788
C4 2.044 -0.085 -0.063
C5 1.862 1.146 -0.897
Si6 0.115 1.824 -0.695
C7 -1.155 0.476 -0.876
C8 -2.662 0.838 -0.723
C9 -2.871 -0.519 -0.017
C10 -1.358 -0.548 0.280
C11 2.128 -0.190 1.299
H12 2.287 -1.822 2.790
H13 2.231 -3.511 0.779
H14 2.039 0.923 -1.952
H15 2.591 1.907 -0.611
H16 -0.015 2.409 0.661
H17 -0.108 2.900 -1.688
H18 -1.010 -0.069 -1.813
H19 -2.801 1.667 -0.028
H20 -3.227 1.039 -1.631
H21 -3.140 -1.290 -0.737
H22 -3.560 -0.556 0.824
H23 -0.830 -1.496 0.209
H24 -1.137 -0.095 1.248
H25 2.126 0.669 1.954

**N#CCc1ccc([N+](=O)[O-])o1**

Bonds of each atom but hydrogen, with their lengths:
N1: C2 1.155
C2: N1 1.155, C3 1.461
C3: C2 1.461, C4 1.490, H12 1.090, H13 1.091
C4: C3 1.490, C5 1.358, O11 1.359
C5: C4 1.358, C6 1.428, H14 1.075
C6: C5 1.428, C7 1.355, H15 1.072
C7: C6 1.355, N8 1.431, O11 1.348
N8: C7 1.431, O9 1.223, O10 1.220
O9: N8 1.223
O10: N8 1.220
O11: C4 1.359, C7 1.348

Angles: N1–C2–C3 179°, C2–C3–C4 111°, C3–C4–C5 134°, C3–C4–O11 115°, C5–C4–O11 111°, C4–C5–C6 106°, C5–C6–C7 105°, C6–C7–N8 131°, C6–C7–O11 113°, N8–C7–O11 117°, C7–N8–O9 116°, C7–N8–O10 118°, O9–N8–O10 126°, C4–O11–C7 105°

atom x y z
N1 -2.368 -2.731 -1.681
C2 -2.168 -1.656 -1.309
C3 -1.892 -0.302 -0.834
C4 -0.520 -0.213 -0.261
C5 0.489 -1.106 -0.089
C6 1.559 -0.386 0.524
C7 1.089 0.877 0.664
N8 1.707 2.043 1.217
O9 2.848 1.895 1.632
O10 1.061 3.078 1.233
O11 -0.168 1.017 0.198
H12 -2.635 -0.030 -0.084
H13 -1.999 0.396 -1.666
H14 0.468 -2.144 -0.368
H15 2.528 -0.735 0.823

**c1ccc(O[C@@H]2COO2)cc1**

Bonds of each atom but hydrogen, with their lengths:
C1: C2 1.388, C11 1.392, H12 1.080
C2: C1 1.388, C3 1.394, H13 1.080
C3: C2 1.394, C4 1.390, H14 1.081
C4: C3 1.390, O5 1.376, C10 1.390
O5: C4 1.376, C6 1.385
C6: O5 1.385, C7 1.504, O9 1.438, H15 1.090
C7: C6 1.504, O8 1.446, H16 1.086, H17 1.087
O8: C7 1.446, O9 1.494
O9: C6 1.438, O8 1.494
C10: C4 1.390, C11 1.387, H18 1.081
C11: C1 1.392, C10 1.387, H19 1.081

Angles: C2–C1–C11 119°, C1–C2–C3 121°, C2–C3–C4 119°, C3–C4–O5 123°, C3–C4–C10 121°, O5–C4–C10 116°, C4–O5–C6 116°, O5–C6–C7 112°, O5–C6–O9 114°, C7–C6–O9 90°, C6–C7–O8 90°, C7–O8–O9 90°, C6–O9–O8 91°, C4–C10–C11 120°, C1–C11–C10 120°

atom x y z
C1 -2.036 1.925 -1.219
C2 -0.998 1.257 -1.854
C3 -0.116 0.458 -1.129
C4 -0.297 0.328 0.243
O5 0.523 -0.439 1.038
C6 1.244 -1.432 0.396
C7 2.102 -2.206 1.359
O8 3.286 -1.644 0.747
O9 2.429 -0.961 -0.268
C10 -1.328 0.998 0.892
C11 -2.193 1.796 0.158
H12 -2.712 2.545 -1.789
H13 -0.858 1.360 -2.920
H14 0.712 -0.025 -1.629
H15 0.607 -1.972 -0.305
H16 2.074 -3.287 1.255
H17 1.994 -1.896 2.395
H18 -1.436 0.880 1.961
H19 -2.996 2.314 0.663